Enthalpies of isomers, calculated (gas phase, 298.15 K, from a machine-learned potential, ±0.18 kcal/mol):

C6H7NO

| isomer | enthalpy above the lowest of these (kcal/mol) |
| --- | --- |
| CC#C/C=N\C(C)=O | 0.1 |
| CC#C/C=N/C(C)=O | 0.0 |

C13H20N4O

| isomer | enthalpy above the lowest of these (kcal/mol) |
| --- | --- |
| CC(=O)N/C=C/n1nnc2c1[C@H](C(C)C)CCC2 | 6.0 |
| CC(=O)N/C=C\n1nnc2c1[C@H](C(C)C)CCC2 | 0.0 |

C4H8N2S

| isomer | enthalpy above the lowest of these (kcal/mol) |
| --- | --- |
| CS/N=C\C=C/N | 4.6 |
| CS/N=C/C=C/N | 3.3 |
| CS/N=C\C=C\N | 3.2 |
| CS/N=C/C=C\N | 0.0 |